## Conformers (calculated, isolated molecules, atoms numbered as in the SMILES, hydrogens last, ±0.4 kJ/mol)

### O=C(c1nnco1)N(B(O)O)c1cc[nH]c1

conformer: shape, energy above the lowest (kJ/mol)
- 1: O1-C2-C3-N4 64°; O1-C2-N8-B9 4°; C2-N8-B9-O10 -1°; N8-B9-O10-H18 -2°; N8-B9-O11-H19 179°; hydrogen bond O10-H···O1 1.83 Å, 0.0
- 2: O1-C2-C3-N4 132°; O1-C2-N8-B9 -4°; C2-N8-B9-O10 -1°; N8-B9-O10-H18 2°; N8-B9-O11-H19 0°; hydrogen bond O10-H···O1 1.85 Å, 0.5
- 3: O1-C2-C3-N4 -127°; O1-C2-N8-B9 7°; C2-N8-B9-O10 -2°; N8-B9-O10-H18 -2°; N8-B9-O11-H19 -180°; hydrogen bond O10-H···O1 1.82 Å, 1.4
- 4: O1-C2-C3-N4 132°; O1-C2-N8-B9 152°; C2-N8-B9-O10 -12°; N8-B9-O10-H18 177°; N8-B9-O11-H19 -1°, 17.4
- 5: O1-C2-C3-N4 -154°; O1-C2-N8-B9 -164°; C2-N8-B9-O10 -132°; N8-B9-O10-H18 -176°; N8-B9-O11-H19 -170°, 35.8

### NC1(C(=O)Oc2cc(Br)cc(O)c2Cl)CC1

- 1: H17-N1-C2-C3 58°; N1-C2-C3-O4 180°; C2-C3-O5-C6 -175°; C3-O5-C6-C7 -105°; C10-C11-O12-H21 179°, 0.0
- 2: H17-N1-C2-C3 56°; N1-C2-C3-O4 -4°; C2-C3-O5-C6 176°; C3-O5-C6-C7 65°; C10-C11-O12-H21 180°, 0.7
- 3: H17-N1-C2-C3 57°; N1-C2-C3-O4 0°; C2-C3-O5-C6 -179°; C3-O5-C6-C7 -3°; C10-C11-O12-H21 -180°, 5.4
- 4: H17-N1-C2-C3 -158°; N1-C2-C3-O4 14°; C2-C3-O5-C6 -172°; C3-O5-C6-C7 -105°; C10-C11-O12-H21 180°, 13.7

### C=C[C@H]1CC[C@H](C(C)C)[C@H](C(=O)c2ccccn2)O1

- 1: C1-C2-C3-C4 -120°; C5-C6-C7-C8 62°; C6-C10-C11-O12 -33°; C10-C11-C13-C14 161°; C2 on C3 equatorial; C7 on C6 equatorial; C11 on C10 axial, 0.0
- 2: C1-C2-C3-C4 112°; C5-C6-C7-C8 -174°; C6-C10-C11-O12 -30°; C10-C11-C13-C14 161°; C2 on C3 equatorial; C7 on C6 equatorial; C11 on C10 axial, 1.0
- 3: C1-C2-C3-C4 -120°; C5-C6-C7-C8 -42°; C6-C10-C11-O12 -81°; C10-C11-C13-C14 -178°; C2 on C3 equatorial; C7 on C6 equatorial; C11 on C10 axial, 5.7
- 4: C1-C2-C3-C4 -121°; C5-C6-C7-C8 169°; C6-C10-C11-O12 -57°; C10-C11-C13-C14 170°; C2 on C3 equatorial; C7 on C6 equatorial; C11 on C10 axial, 6.8
- 5: C1-C2-C3-C4 13°; C5-C6-C7-C8 -42°; C6-C10-C11-O12 -81°; C10-C11-C13-C14 178°; C2 on C3 equatorial; C7 on C6 equatorial; C11 on C10 axial, 8.8

### C=C[C@H]1CC[C@H](C(C)C)[C@@H](C(=O)c2ccccn2)O1

- 1: C1-C2-C3-C4 -119°; C5-C6-C7-C8 69°; C6-C10-C11-O12 62°; C10-C11-C13-C14 -175°; C2 on C3 equatorial; C7 on C6 equatorial; C11 on C10 equatorial, 0.0
- 2: C1-C2-C3-C4 -119°; C5-C6-C7-C8 61°; C6-C10-C11-O12 35°; C10-C11-C13-C14 -164°; C2 on C3 equatorial; C7 on C6 equatorial; C11 on C10 equatorial, 0.3
- 3: C1-C2-C3-C4 -118°; C5-C6-C7-C8 63°; C6-C10-C11-O12 -105°; C10-C11-C13-C14 156°; C2 on C3 equatorial; C7 on C6 equatorial; C11 on C10 equatorial, 2.5
- 4: C1-C2-C3-C4 13°; C5-C6-C7-C8 63°; C6-C10-C11-O12 -106°; C10-C11-C13-C14 157°; C2 on C3 equatorial; C7 on C6 equatorial; C11 on C10 equatorial, 6.3
- 5: C1-C2-C3-C4 12°; C5-C6-C7-C8 -171°; C6-C10-C11-O12 33°; C10-C11-C13-C14 -167°; C2 on C3 equatorial; C7 on C6 equatorial; C11 on C10 equatorial, 7.3